## Bond dissociation enthalpy by substituent, calculated (gas phase, 298.15 K, machine-learned potential, ±2 kJ/mol)

| substituent | molecule | product | bond dissociation enthalpy (kJ/mol) |
| --- | --- | --- | --- |
| ethyl | CCc1ccc(Cc2ccccc2)s1 | CCc1[c]cc(Cc2ccccc2)s1 + [H] | 481 |
| H | 2-benzylthiophene (c1ccc(Cc2cccs2)cc1) | [c]1csc(Cc2ccccc2)c1 + [H] | 482 |
| amino | Nc1ccc(Cc2ccccc2)s1 | Nc1[c]cc(Cc2ccccc2)s1 + [H] | 485 |
| bromo | Brc1ccc(Cc2ccccc2)s1 | Brc1[c]cc(Cc2ccccc2)s1 + [H] | 487 |
| fluoro | Fc1ccc(Cc2ccccc2)s1 | Fc1[c]cc(Cc2ccccc2)s1 + [H] | 492 |